Enthalpies of isomers, computed (isolated molecules, 298.15 K)

C13H13N7O3S (±1 kcal/mol)

| isomer | enthalpy above the lowest of these (kcal/mol) |
| --- | --- |
| C#C[C@@]1(NC(=O)c2ccncn2)C[C@H](OC)N[C@H]1Oc1nnsn1 | 39.0 |
| CC(=O)Nc1ncc(Cc2cccc(S(=O)(=O)c3nn[nH]n3)c2)[nH]1 | 0.0 |

C9H15N (±0.5 kcal/mol)

| isomer | enthalpy above the lowest of these (kcal/mol) |
| --- | --- |
| C#CN1CC[C@@H](C(C)C)C1 | 52.5 |
| C=C[C@@H]1CCN(C2CC2)C1 | 47.5 |
| C=CN1CC[C@@H](C2CC2)C1 | 42.9 |
| Cc1ccc(C(C)(C)C)[nH]1 | 0.0 |

C9H15FO2 (±0.2 kcal/mol)

| isomer | enthalpy above the lowest of these (kcal/mol) |
| --- | --- |
| CC(C)(C)COC(=O)/C=C\CF | 0.7 |
| CC(C)(C)COC(=O)/C=C/CF | 0.0 |

C6H11ClO3 (±0.5 kcal/mol)

| isomer | enthalpy above the lowest of these (kcal/mol) |
| --- | --- |
| COC[C@@H](C)OC(=O)CCl | 20.6 |
| COC[C@@H](CCCl)C(=O)O | 8.7 |
| CC(=O)CC[C@@H](O)[C@@H](O)Cl | 8.1 |
| CCCOC(=O)OCCCl | 4.4 |
| O=C(O)[C@@H](CCO)CCCl | 0.0 |